# Geometry (computed, isolated molecules, Å, at the energy minimum)

## C=C[C@@H]1CO[C@H]([N+](=O)[O-])[C@@H]1/C=C/c1nn[nH]n1, C9H11N5O3

Rotational constants (GHz): 0.826, 0.266, 0.238

28
C=C[C@@H]1CO[C@H]([N+](=O)[O-])[C@@H]1/C=C/c1nn[nH]n1
C -1.026 2.200 -1.934
C -0.003 1.887 -1.141
C -0.088 1.908 0.354
C 0.996 2.804 0.983
O 1.741 1.995 1.911
C 1.546 0.669 1.639
N 2.577 0.154 0.633
O 2.926 -1.006 0.765
O 2.938 0.916 -0.248
C 0.138 0.531 1.049
C -0.105 -0.667 0.195
C -1.022 -1.591 0.493
C -1.281 -2.747 -0.348
N -0.682 -2.989 -1.544
N -1.177 -4.113 -1.983
N -2.038 -4.507 -1.064
N -2.149 -3.700 -0.022
H -0.927 2.189 -3.009
H -1.990 2.473 -1.524
H 0.956 1.623 -1.573
H -1.080 2.263 0.631
H 1.677 3.187 0.225
H 0.582 3.631 1.554
H 1.727 0.064 2.521
H -0.522 0.481 1.916
H 0.477 -0.780 -0.713
H -1.625 -1.516 1.389
H -2.564 -5.359 -1.154

## C=C[C@@H]1CO[C@H]([N+](=O)[O-])[C@H]1/C=C/c1nn[nH]n1, C9H11N5O3

Rotational constants (GHz): 0.718, 0.254, 0.208

28
C=C[C@@H]1CO[C@H]([N+](=O)[O-])[C@H]1/C=C/c1nn[nH]n1
C 2.239 -1.504 -1.931
C 2.186 -1.086 -0.668
C 1.767 0.286 -0.262
C 2.770 1.020 0.617
O 1.994 2.053 1.236
C 0.742 1.557 1.503
N 0.625 1.127 2.962
O 1.636 0.764 3.534
O -0.505 1.125 3.422
C 0.510 0.295 0.638
C -0.769 0.322 -0.122
C -1.690 -0.642 -0.054
C -2.921 -0.606 -0.825
N -3.263 0.382 -1.694
N -4.429 0.058 -2.180
N -4.749 -1.086 -1.608
N -3.852 -1.552 -0.755
H 1.975 -0.846 -2.749
H 2.542 -2.511 -2.180
H 2.450 -1.765 0.137
H 1.567 0.891 -1.149
H 3.570 1.502 0.065
H 3.189 0.362 1.381
H -0.013 2.330 1.394
H 0.535 -0.585 1.285
H -0.938 1.170 -0.779
H -1.557 -1.500 0.591
H -5.611 -1.562 -1.809

## O=C1CC[C@@H](C(F)(F)F)C[C@@H]1c1ccccc1, C13H13F3O

Rotational constants (GHz): 0.753, 0.317, 0.254

30
O=C1CC[C@@H](C(F)(F)F)C[C@@H]1c1ccccc1
O -2.108 -1.967 1.308
C -1.112 -1.421 0.889
C 0.224 -1.519 1.587
C 1.307 -1.999 0.620
C 1.361 -1.080 -0.597
C 2.453 -1.497 -1.550
F 3.652 -1.507 -0.955
F 2.541 -0.659 -2.593
F 2.252 -2.724 -2.049
C 0.008 -1.053 -1.311
C -1.127 -0.593 -0.390
C -1.108 0.885 -0.026
C -2.000 1.343 0.950
C -2.043 2.685 1.303
C -1.195 3.598 0.686
C -0.311 3.157 -0.291
C -0.269 1.810 -0.644
H 0.483 -0.522 1.954
H 0.120 -2.185 2.441
H 1.084 -3.017 0.294
H 2.272 -2.021 1.124
H 1.631 -0.074 -0.269
H -0.219 -2.064 -1.653
H 0.049 -0.423 -2.199
H -2.080 -0.808 -0.875
H -2.668 0.639 1.430
H -2.742 3.017 2.057
H -1.226 4.643 0.960
H 0.347 3.858 -0.784
H 0.422 1.498 -1.414

## CC(=O)N[C@@H]1CCN(S)C(=O)C1, C7H12N2O2S

Rotational constants (GHz): 1.455, 0.471, 0.452

24
CC(=O)N[C@@H]1CCN(S)C(=O)C1
C 0.022 -1.323 -3.104
C 0.648 -1.368 -1.733
O 1.186 -2.369 -1.291
N 0.556 -0.225 -1.002
C 1.133 -0.127 0.330
C 0.337 -0.930 1.351
C -1.099 -0.453 1.397
N -1.186 1.005 1.485
S -2.768 1.603 1.814
C -0.234 1.887 1.081
O -0.449 3.091 1.010
C 1.139 1.326 0.763
H 0.698 -1.799 -3.809
H -0.901 -1.901 -3.083
H -0.202 -0.312 -3.437
H 0.147 0.591 -1.422
H 2.151 -0.514 0.283
H 0.355 -1.987 1.093
H 0.807 -0.808 2.328
H -1.608 -0.870 2.266
H -1.640 -0.783 0.507
H -2.410 2.860 1.499
H 1.741 1.431 1.666
H 1.578 1.977 0.008